## Heats of reaction, computed (isolated molecules, 298.15 K, machine-learned potential, ±0.03 eV)

reaction: type; reaction enthalpy (eV); Gibbs energy of reaction (eV); log10 K
- CC(C)(C)CC#CCCO + C (methane) → C#CCC(C)(C)C + CCCO (1-propanol): exchange of groups with methane; 0.330; 0.245; -4.1
- CC(C)(C)CC#CCCO → C=CC#CCC(C)(C)C + O (water): loss of water; 0.342; -0.157; 2.7
- CC(C)(C)CC#CCS + C (methane) → C#CCS + CCC(C)(C)C: exchange of groups with methane; 0.385; 0.308; -5.2
- CC(C)(C)CC#CCS + [H][H] (hydrogen) → CC(C)(C)CC=CCS: hydrogenation of the C#C bond to C=C; -1.729; -1.322; 22.4
- CC(C)CC#CCBr + [H][H] (hydrogen) → CC(C)CC=CCBr: hydrogenation of the C#C bond to C=C; -1.789; -1.390; 23.5
- CC(C)CC#CCBr + N (ammonia) → CC(C)CC#CCN + Br (hydrogen bromide): exchange of bromine for amino; 0.165; 0.172; -2.9
- CC(C)CC#CCC(=O)O + ClCl (chlorine) → CC(C)C(Cl)C#CCC(=O)O + Cl (hydrogen chloride): chlorination of a saturated carbon; -1.207; -1.178; 19.9
- CC(C)CC#CCC(=O)O + CN (methylamine) → CNC(=O)CC#CCC(C)C + O (water): condensation of the acid with methylamine; -0.409; -0.377; 6.4